Calculated positions (Å) and forces (eV/Å, ±0.009), distorted molecules. Atoms in the order of the SMILES, hydrogens last

CC(=O)CC[C@@H](O)c1ccco1

Energy above the relaxed shape: 0.233 eV

atom x y z Fx Fy Fz
C1 -3.207 -2.489 -0.060 0.008 0.005 0.034
C2 -2.133 -1.496 0.294 0.018 -0.047 -0.057
O3 -2.375 -0.517 0.971 0.031 0.101 -0.040
C4 -0.746 -1.794 -0.234 -0.008 -0.006 0.021
C5 0.323 -0.800 0.194 -0.182 0.065 -0.005
C6 0.376 0.441 -0.693 1.028 -0.184 -0.649
O7 -0.823 1.110 -0.876 -2.779 -0.537 3.447
C8 1.411 1.404 -0.206 0.114 -0.094 0.038
C9 1.352 2.697 0.194 -0.012 -0.006 -0.014
C10 2.692 3.065 0.548 0.009 0.036 0.012
C11 3.455 1.968 0.332 0.039 -0.040 0.004
O12 2.690 0.937 -0.129 0.034 0.042 0.040
H13 -3.318 -2.533 -1.143 0.005 0.004 -0.010
H14 -4.147 -2.196 0.395 -0.009 0.000 0.002
H15 -2.922 -3.486 0.277 0.000 0.001 -0.002
H16 -0.814 -1.859 -1.324 0.000 0.004 0.002
H17 -0.495 -2.803 0.105 -0.003 -0.003 -0.006
H18 1.303 -1.274 0.166 -0.006 0.044 -0.020
H19 0.144 -0.489 1.225 -0.004 -0.008 0.030
H20 0.643 0.129 -1.708 0.353 -0.182 0.054
H21 -1.362 0.918 0.017 1.394 0.800 -2.865
H22 0.466 3.304 0.216 -0.005 0.014 -0.002
H23 3.038 4.017 0.909 -0.007 -0.020 -0.006
H24 4.502 1.759 0.449 -0.021 0.010 -0.006

COc1ccc([C@@H]2NC(=O)[C@H]2[S@](C)=O)cc1

Energy above the relaxed shape: 2.267 eV

atom x y z Fx Fy Fz
C1 1.764 -0.212 -4.744 0.690 0.514 -2.253
O2 1.709 0.817 -3.782 0.386 -0.061 -2.024
C3 0.929 0.528 -2.767 0.079 2.652 2.494
C4 0.853 1.644 -1.800 -1.851 -2.437 0.353
C5 0.035 1.471 -0.684 1.289 1.055 -0.190
C6 -0.597 0.192 -0.442 -1.215 9.555 8.018
C7 -1.389 0.068 0.874 1.447 -1.132 0.028
N8 -1.934 1.230 1.493 0.441 1.062 0.526
C9 -1.214 1.199 2.656 -0.740 0.272 2.907
O10 -1.245 1.819 3.736 0.063 -1.013 -2.832
C11 -0.494 -0.109 2.266 0.344 1.394 -3.447
S12 -0.908 -1.603 3.101 -0.361 1.465 2.119
C13 0.142 -1.122 4.574 -5.476 -2.749 1.331
O14 -0.285 -2.721 2.427 0.843 -1.162 -0.881
C15 -0.441 -0.700 -1.252 0.159 -10.275 -8.236
C16 0.283 -0.622 -2.513 -0.914 -0.618 1.597
H17 0.783 -0.596 -5.109 0.362 0.937 0.142
H18 2.208 -1.063 -4.306 0.874 -1.037 0.489
H19 2.425 0.146 -5.621 -1.266 -0.495 1.496
H20 1.357 2.549 -2.023 0.366 0.594 -0.120
H21 -0.030 2.325 0.050 -0.121 -1.150 -0.814
H22 -2.153 -0.677 0.749 -0.192 -0.718 0.071
H23 -2.658 1.836 1.156 -0.071 0.315 0.123
H24 0.588 0.059 1.978 -0.988 -0.549 0.714
H25 1.055 -1.033 4.188 3.886 0.141 -0.935
H26 -0.310 -0.213 4.921 0.047 0.570 0.287
H27 -0.111 -1.989 5.300 1.131 1.522 -1.049
H28 -0.969 -1.707 -1.139 0.765 1.369 0.168
H29 0.300 -1.491 -3.145 0.027 -0.022 -0.082

O=C(O)/C(CO)=N\O

Energy above the relaxed shape: 0.523 eV

atom x y z Fx Fy Fz
O1 0.897 0.393 -2.165 -0.248 0.895 0.440
C2 0.445 0.635 -1.065 -0.697 0.514 1.207
O3 0.099 1.875 -0.597 5.063 -0.444 -8.638
C4 0.175 -0.436 -0.063 0.094 -0.161 -0.065
C5 -0.080 -0.076 1.371 -0.104 0.041 0.019
O6 -1.095 0.927 1.497 -0.084 -0.172 0.198
N7 0.155 -1.698 -0.338 -0.029 -0.024 0.075
O8 0.445 -2.098 -1.594 0.041 0.080 -0.086
H9 -0.343 1.859 0.140 -4.050 -0.600 6.819
H10 -0.332 -0.981 1.920 0.008 0.010 -0.024
H11 0.809 0.369 1.816 0.012 0.005 -0.001
H12 -1.943 0.528 1.286 0.015 -0.012 0.027
H13 0.708 -1.301 -2.108 -0.021 -0.133 0.030

CC#C/C=C\[C@@H](C=O)[Si](C)(C)C

Energy above the relaxed shape: 7.234 eV

atom x y z Fx Fy Fz
C1 -1.499 -3.407 -2.288 10.344 1.521 -1.813
C2 -0.489 -2.857 -1.300 5.621 2.155 8.015
C3 0.409 -2.534 -0.252 -11.081 -4.861 -12.297
C4 1.197 -1.928 0.576 8.912 -9.400 -2.836
C5 1.031 -1.037 1.352 0.044 12.002 9.322
C6 -0.146 -0.110 1.276 4.395 0.223 -0.438
C7 -0.446 0.525 2.484 -6.758 1.803 3.989
O8 0.111 0.769 3.516 2.398 -0.225 -0.090
Si9 0.235 1.313 0.100 -3.268 2.048 -2.361
C10 1.698 2.211 0.490 0.333 0.460 5.061
C11 -1.298 2.620 0.223 6.178 0.383 0.718
C12 0.285 0.838 -1.729 -1.407 -7.408 5.238
H13 -0.824 -4.257 -2.725 -1.715 1.682 -0.335
H14 -2.254 -3.792 -1.912 -7.007 -3.344 3.771
H15 -1.683 -2.524 -2.825 -0.516 0.448 -1.760
H16 2.236 -2.586 0.702 -2.191 1.685 -0.215
H17 1.802 -0.554 2.145 -1.464 -1.847 -1.977
H18 -0.896 -0.586 0.821 -3.499 -1.569 -1.368
H19 -1.697 0.854 2.684 2.561 -0.791 -1.606
H20 2.550 1.640 0.557 1.981 -2.020 -0.183
H21 1.673 2.501 1.656 -0.315 -0.085 -2.402
H22 2.048 3.012 -0.050 -0.054 2.168 -1.364
H23 -1.267 3.039 1.203 -0.445 0.396 0.627
H24 -1.084 3.364 -0.524 0.122 0.445 -0.231
H25 -2.107 2.138 -0.024 -4.707 -2.420 -0.946
H26 0.515 1.475 -2.394 1.778 4.998 -4.471
H27 1.047 -0.018 -1.740 -0.738 1.061 -0.315
H28 -0.651 0.310 -2.035 0.499 0.493 0.267

O=C(O)C[C@H]1CC[C@@H]([SiH3])CC1

Energy above the relaxed shape: 4.494 eV

atom x y z Fx Fy Fz
O1 0.872 -3.527 -0.243 -1.626 -1.937 4.014
C2 1.232 -2.785 -1.043 0.792 1.346 -6.260
O3 2.208 -3.198 -1.957 0.612 -1.734 0.816
C4 0.557 -1.468 -1.621 6.739 0.847 3.586
C5 -0.124 -0.798 -0.510 -4.962 0.086 1.121
C6 0.642 -0.469 0.751 1.736 3.485 -1.250
C7 -0.161 0.211 1.898 -1.897 -1.956 -1.426
C8 -1.073 1.374 1.252 5.077 1.835 3.667
Si9 0.153 2.992 0.968 -1.500 -2.531 1.482
C10 -1.886 0.959 0.148 9.819 12.472 -9.351
C11 -1.038 0.414 -1.061 -0.226 -3.099 2.019
H12 2.459 -4.181 -1.736 -0.812 2.809 -0.319
H13 0.077 -1.606 -2.501 -1.751 -0.807 -2.394
H14 1.542 -0.825 -1.884 -2.085 -1.154 0.268
H15 -0.939 -1.526 -0.134 0.941 0.646 -0.560
H16 1.509 0.209 0.361 -1.214 -0.579 0.915
H17 1.156 -1.275 1.137 0.869 -2.093 0.684
H18 -0.940 -0.686 2.204 1.753 2.165 -0.182
H19 0.491 0.491 2.790 -1.026 -0.214 -1.292
H20 -1.535 1.713 2.170 -1.236 0.290 -0.177
H21 0.767 3.325 2.270 0.109 -0.089 -0.044
H22 -0.660 4.088 0.601 -0.634 1.053 -0.594
H23 1.122 2.608 0.014 1.004 0.049 -0.934
H24 -2.487 0.429 0.435 -11.877 -10.569 4.746
H25 -2.400 1.966 -0.338 0.711 -2.400 1.372
H26 -1.650 -0.061 -1.857 0.044 0.561 0.532
H27 -0.376 1.086 -1.517 0.642 1.518 -0.441

CS(=O)(=O)CC(=O)CC(F)F

Energy above the relaxed shape: 1.709 eV

atom x y z Fx Fy Fz
C1 2.726 -0.372 0.294 1.121 -3.901 -2.003
S2 1.373 -0.759 1.268 -1.772 -6.563 1.855
O3 1.592 -2.037 2.079 0.184 4.046 -2.071
O4 0.905 0.425 1.861 -0.287 2.033 1.279
C5 -0.003 -1.311 0.184 0.630 1.112 0.249
C6 -0.477 -0.096 -0.626 -0.626 -2.566 -0.526
O7 0.094 0.157 -1.656 0.564 0.869 -0.263
C8 -1.749 0.527 -0.200 6.342 5.031 2.530
C9 -2.117 1.672 -1.042 -4.740 -2.572 -0.215
F10 -2.783 1.126 -2.144 0.806 0.385 0.068
F11 -3.084 2.388 -0.435 -0.255 0.548 0.646
H12 3.125 -1.339 -0.220 -0.770 1.266 1.233
H13 2.459 0.182 -0.554 -0.437 1.584 -0.643
H14 3.501 -0.048 0.921 0.869 0.969 0.754
H15 0.421 -2.057 -0.465 -0.038 -0.255 -0.366
H16 -0.777 -1.755 0.835 0.620 0.369 -0.053
H17 -2.447 -0.089 0.063 -4.327 -3.671 0.867
H18 -1.402 0.958 0.882 -0.787 -0.601 -2.146
H19 -1.426 2.324 -1.356 2.903 1.918 -1.195